Distorted molecules: computed forces (eV/Å, ±0.009) and positions (Å); atoms in the order of the SMILES, hydrogens last

## O=C(CO)CF

Energy above the relaxed shape: 0.937 eV

atom Fx Fy Fz x y z
O1 -0.938 0.265 0.444 -0.836 -0.089 1.474
C2 0.068 -1.184 1.053 -0.347 -0.095 0.366
C3 -0.801 4.247 -5.799 1.022 0.379 0.260
O4 0.303 -0.356 2.222 1.530 1.074 1.276
C5 0.136 0.325 -0.180 -1.088 -0.735 -0.782
F6 -0.022 -0.072 -0.015 -0.365 -0.636 -1.953
H7 0.040 -2.303 1.751 0.874 1.297 -0.668
H8 1.027 -1.218 -0.159 1.657 -0.233 -0.314
H9 0.138 0.286 0.617 0.880 0.908 1.970
H10 0.045 0.016 0.048 -1.257 -1.787 -0.557
H11 0.002 -0.004 0.018 -2.046 -0.235 -0.913

## CS(=O)(=O)[C@@H]1CCC=C1c1ccc(N)cc1

Energy above the relaxed shape: 11.581 eV

atom Fx Fy Fz x y z
C1 -5.401 -0.687 3.120 -1.680 1.863 -0.259
S2 -1.388 -3.059 -10.597 -2.165 0.756 -1.377
O3 -1.865 0.121 2.141 -3.045 -0.301 -1.018
O4 1.533 -0.926 5.949 -2.554 1.370 -2.826
C5 6.337 3.228 -0.757 -0.767 -0.218 -1.810
C6 2.945 1.013 -0.848 -0.933 -1.343 -2.823
C7 -0.010 -8.212 -2.594 -1.106 -2.427 -1.826
C8 -0.406 3.332 -3.052 -0.279 -2.282 -0.560
C9 -1.333 0.296 2.006 0.008 -0.951 -0.666
C10 5.021 3.441 -7.540 0.544 -0.275 0.528
C11 -12.457 -15.016 -16.709 1.684 0.846 0.344
C12 13.191 13.968 18.186 2.029 1.488 1.185
C13 -6.143 0.347 2.188 2.179 0.876 2.505
N14 4.394 4.081 -0.160 2.488 1.551 3.644
C15 0.514 -5.083 -2.580 1.023 0.169 2.819
C16 -2.198 -0.036 8.700 0.477 -0.702 1.694
H17 2.902 0.155 0.650 -2.783 2.344 -0.223
H18 -0.287 0.643 0.111 -1.392 1.255 0.611
H19 2.915 2.890 -1.421 -0.892 2.265 -0.713
H20 -2.100 -2.057 0.898 0.047 0.649 -2.240
H21 -2.861 0.209 2.666 0.116 -1.432 -3.586
H22 -0.823 -0.010 -0.198 -1.722 -1.205 -3.524
H23 -1.076 2.829 2.272 -0.705 -3.578 -2.566
H24 0.720 0.443 0.236 -2.173 -2.710 -1.687
H25 -0.355 -0.700 -0.407 0.097 -2.856 0.269
H26 0.568 1.220 -3.420 1.688 1.033 -0.641
H27 -1.579 -1.324 0.034 2.793 2.374 1.047
H28 -0.628 0.143 0.264 3.337 2.114 3.467
H29 -0.401 -1.367 0.499 2.715 1.123 4.505
H30 0.112 0.430 -0.172 0.797 -0.185 3.828
H31 0.158 -0.311 0.537 -0.325 -1.400 1.902

## CC(=O)O/C=C\c1cccc(C#N)c1

Energy above the relaxed shape: 0.704 eV

atom Fx Fy Fz x y z
C1 -0.664 2.487 0.876 0.580 -0.555 -3.779
C2 0.604 -2.297 0.574 1.069 -1.457 -2.743
O3 -0.220 0.822 -0.115 1.668 -2.496 -2.916
O4 -0.075 0.527 0.763 0.707 -1.048 -1.502
C5 -0.723 1.082 -0.039 1.124 -1.793 -0.402
C6 0.270 -0.751 -2.318 0.837 -1.414 0.863
C7 1.018 -1.371 2.421 0.083 -0.278 1.330
C8 -3.513 5.663 -0.971 0.005 -0.201 2.733
C9 1.440 -2.521 -3.231 -0.719 0.946 3.359
C10 0.311 -0.539 -0.519 -1.304 1.883 2.528
C11 0.185 0.373 -0.069 -1.192 1.738 1.128
C12 1.433 -2.916 2.087 -1.757 2.784 0.286
N13 -1.216 2.244 -1.813 -2.205 3.583 -0.380
C14 -1.296 1.873 -0.887 -0.484 0.671 0.544
H15 -0.387 -1.209 -0.556 0.972 0.486 -3.547
H16 0.246 -0.090 0.180 -0.513 -0.465 -3.735
H17 0.601 -0.307 -1.070 0.834 -0.892 -4.741
H18 0.423 -0.642 0.036 1.655 -2.666 -0.681
H19 0.206 -0.230 0.816 1.194 -2.135 1.554
H20 1.612 -2.677 2.020 0.392 -0.876 3.356
H21 -0.014 0.044 1.554 -0.818 1.014 4.393
H22 -0.192 0.334 0.086 -1.844 2.711 2.936
H23 -0.045 0.101 0.175 -0.408 0.603 -0.534

## O=[N+]([O-])c1ccc(-c2cccc(Cl)c2)cc1

Energy above the relaxed shape: 1.910 eV

atom Fx Fy Fz x y z
O1 -0.011 -0.027 0.030 4.271 -2.036 -2.123
N2 -0.049 0.109 -0.048 3.664 -1.019 -2.425
O3 0.022 -0.011 -0.011 3.976 -0.263 -3.333
C4 -0.155 1.142 -0.815 2.473 -0.680 -1.638
C5 -1.277 -0.018 1.175 2.095 -1.519 -0.602
C6 -1.017 2.479 -1.223 0.968 -1.192 0.138
C7 5.728 -10.148 2.432 0.080 0.189 -0.210
C8 -3.344 2.482 1.438 -0.971 0.303 0.642
C9 -0.786 0.351 0.674 -1.249 1.630 0.977
C10 0.063 0.125 0.093 -2.373 1.947 1.729
C11 -0.017 0.035 -0.007 -3.241 0.950 2.157
C12 0.125 0.005 0.046 -2.960 -0.368 1.820
Cl13 0.036 0.017 -0.019 -4.033 -1.623 2.336
C14 0.183 -0.360 -0.106 -1.841 -0.701 1.072
C15 -0.653 4.264 -2.910 0.641 0.781 -1.205
C16 1.158 -1.171 -0.008 1.765 0.468 -1.955
H17 -0.013 -0.038 0.045 2.682 -2.397 -0.385
H18 -0.120 0.124 0.051 0.673 -1.824 0.963
H19 -0.038 -0.025 -0.039 -0.567 2.413 0.672
H20 -0.026 0.016 0.016 -2.573 2.975 1.991
H21 0.000 -0.002 -0.009 -4.118 1.182 2.742
H22 -0.028 0.049 -0.053 -1.665 -1.735 0.808
H23 0.288 0.588 -0.794 0.065 1.661 -1.453
H24 -0.067 0.017 0.045 2.090 1.087 -2.775

## C=C(C)[C@@H](C)C#N

Energy above the relaxed shape: 2.191 eV

atom Fx Fy Fz x y z
C1 -0.713 -1.453 2.031 0.638 1.345 -1.360
C2 0.026 2.002 -4.830 0.274 0.637 -0.205
C3 0.666 -1.879 1.465 1.113 0.798 0.962
C4 1.208 5.773 4.214 -0.898 -0.406 -0.281
C5 -1.479 -5.875 -5.811 -0.292 -1.664 0.014
C6 10.129 -4.193 -11.738 -1.886 0.031 0.862
N7 -9.071 3.311 10.181 -2.582 0.274 1.633
H8 -0.476 -0.147 0.191 1.553 1.945 -1.393
H9 -0.063 -0.076 -0.005 0.068 1.281 -2.276
H10 -0.364 0.508 0.931 0.470 0.879 1.810
H11 0.025 1.054 -0.276 1.633 -0.180 1.179
H12 -0.034 -0.208 -0.105 1.803 1.636 0.917
H13 -0.583 -0.676 -1.286 -1.394 -0.192 -1.181
H14 -1.074 1.445 2.595 0.306 -2.083 -0.993
H15 0.789 0.520 1.720 0.255 -1.980 0.837
H16 1.012 -0.103 0.722 -1.186 -2.350 -0.103

## C=C/C=C(\OC(C)=O)C(=O)SC

Energy above the relaxed shape: 4.891 eV

atom Fx Fy Fz x y z
C1 5.739 -0.256 0.204 3.927 0.566 -0.513
C2 -9.861 -0.500 2.160 2.823 0.417 0.049
C3 0.624 -2.953 8.233 1.475 0.647 -0.763
C4 3.411 1.216 -3.140 0.220 0.361 -0.269
O5 0.153 -0.835 1.139 -0.015 0.036 1.006
C6 0.252 -6.248 -9.981 -0.101 -1.269 1.280
C7 -4.439 -3.528 8.562 -0.591 -1.559 2.491
O8 0.252 6.816 4.464 -0.011 -2.334 0.356
C9 -2.067 2.674 -3.903 -0.879 0.570 -1.166
O10 -0.753 -2.654 5.786 -0.772 1.041 -2.390
S11 2.196 -0.323 -2.285 -2.559 0.427 -0.229
C12 -1.419 5.048 2.117 -3.480 0.752 -1.742
H13 -0.204 0.565 -1.641 4.767 0.313 0.195
H14 0.565 0.149 -0.470 3.993 0.861 -1.533
H15 1.263 0.352 -1.096 2.533 0.098 1.092
H16 0.373 1.928 -6.118 1.641 0.928 -1.660
H17 2.526 0.507 -1.023 -1.722 -1.286 2.769
H18 -0.075 0.955 0.550 0.077 -1.219 3.266
H19 0.831 1.671 -1.952 -0.719 -2.667 2.880
H20 1.277 -0.619 -1.386 -4.532 0.900 -1.294
H21 0.056 -1.667 -0.947 -3.350 0.163 -2.587
H22 -0.699 -2.297 0.729 -3.154 1.847 -2.090